Bond lengths and angles (computed, gas phase, atoms numbered as in the SMILES, hydrogens last):

**CCc1cncc(N)c1**

{"bond": "C1-C2", "length_angstrom": 1.528}
{"bond": "C2-C3", "length_angstrom": 1.502}
{"bond": "C3:C4", "length_angstrom": 1.393}
{"bond": "C4:N5", "length_angstrom": 1.335}
{"bond": "N5:C6", "length_angstrom": 1.329}
{"bond": "C6:C7", "length_angstrom": 1.398}
{"bond": "C7-N8", "length_angstrom": 1.395}
{"bond": "C7:C9", "length_angstrom": 1.391}
{"bond": "C9:C3", "length_angstrom": 1.390}
{"bond": "C1-H10", "length_angstrom": 1.089}
{"bond": "C1-H11", "length_angstrom": 1.089}
{"bond": "C1-H12", "length_angstrom": 1.090}
{"bond": "C2-H13", "length_angstrom": 1.091}
{"bond": "C2-H14", "length_angstrom": 1.091}
{"bond": "C4-H15", "length_angstrom": 1.083}
{"bond": "C6-H16", "length_angstrom": 1.085}
{"bond": "N8-H17", "length_angstrom": 1.006}
{"bond": "N8-H18", "length_angstrom": 1.007}
{"bond": "C9-H19", "length_angstrom": 1.084}

{"angle": "C1-C2-C3", "value_degrees": 111.9}
{"angle": "C2-C3-C4", "value_degrees": 120.9}
{"angle": "C2-C3-C9", "value_degrees": 121.4}
{"angle": "C4-C3-C9", "value_degrees": 117.7}
{"angle": "C3-C4-N5", "value_degrees": 123.7}
{"angle": "C4-N5-C6", "value_degrees": 117.8}
{"angle": "N5-C6-C7", "value_degrees": 123.7}
{"angle": "C6-C7-N8", "value_degrees": 120.7}
{"angle": "C6-C7-C9", "value_degrees": 117.6}
{"angle": "N8-C7-C9", "value_degrees": 121.7}
{"angle": "C7-C9-C3", "value_degrees": 119.7}

**CN(C)c1cncc(Br)c1**

{"bond": "C1-N2", "length_angstrom": 1.450}
{"bond": "N2-C3", "length_angstrom": 1.449}
{"bond": "N2-C4", "length_angstrom": 1.383}
{"bond": "C4:C5", "length_angstrom": 1.409}
{"bond": "C5:N6", "length_angstrom": 1.330}
{"bond": "N6:C7", "length_angstrom": 1.333}
{"bond": "C7:C8", "length_angstrom": 1.386}
{"bond": "C8-Br9", "length_angstrom": 1.888}
{"bond": "C8:C10", "length_angstrom": 1.383}
{"bond": "C10:C4", "length_angstrom": 1.402}
{"bond": "C1-H11", "length_angstrom": 1.088}
{"bond": "C1-H12", "length_angstrom": 1.096}
{"bond": "C1-H13", "length_angstrom": 1.086}
{"bond": "C3-H14", "length_angstrom": 1.096}
{"bond": "C3-H15", "length_angstrom": 1.088}
{"bond": "C3-H16", "length_angstrom": 1.086}
{"bond": "C5-H17", "length_angstrom": 1.080}
{"bond": "C7-H18", "length_angstrom": 1.080}
{"bond": "C10-H19", "length_angstrom": 1.078}

{"angle": "C1-N2-C3", "value_degrees": 116.1}
{"angle": "C1-N2-C4", "value_degrees": 117.7}
{"angle": "C3-N2-C4", "value_degrees": 117.5}
{"angle": "N2-C4-C5", "value_degrees": 121.8}
{"angle": "N2-C4-C10", "value_degrees": 121.7}
{"angle": "C5-C4-C10", "value_degrees": 116.5}
{"angle": "C4-C5-N6", "value_degrees": 124.1}
{"angle": "C5-N6-C7", "value_degrees": 119.0}
{"angle": "N6-C7-C8", "value_degrees": 120.9}
{"angle": "C7-C8-Br9", "value_degrees": 119.5}
{"angle": "C7-C8-C10", "value_degrees": 121.0}
{"angle": "Br9-C8-C10", "value_degrees": 119.5}
{"angle": "C8-C10-C4", "value_degrees": 118.5}